A distorted molecule: calculated positions (bohr) and forces (hartree/bohr, ±0.00018); atoms in the order of the SMILES, hydrogens last

**O=C(NCCO)NOC(F)(F)F**

Energy above the relaxed shape: 0.2081 hartree

atom x y z Fx Fy Fz
O1 -0.304 4.367 0.434 -0.0602 -0.0985 -0.0034
C2 -1.268 2.073 0.315 0.1112 0.0617 0.0008
N3 0.367 -0.035 1.069 -0.0649 0.0736 -0.0196
C4 2.426 0.701 2.707 0.0369 -0.1454 -0.0052
C5 4.892 0.620 1.024 -0.0454 0.0345 -0.0321
O6 4.856 -1.597 -0.736 0.4964 0.0439 0.4683
N7 -3.408 1.544 -1.104 0.1277 -0.1190 0.0109
O8 -4.393 -0.853 -0.395 -0.0217 0.0128 -0.0226
C9 -4.628 -2.285 -2.557 0.0575 -0.0057 -0.0195
F10 -5.737 -4.343 -1.864 0.0011 -0.0183 0.0061
F11 -5.818 -1.393 -4.532 -0.0110 0.0195 0.0083
F12 -2.175 -2.726 -3.502 -0.0365 -0.0044 0.0203
H13 -0.672 -1.528 1.518 -0.0011 -0.0150 0.0061
H14 2.080 2.053 4.053 -0.0036 0.0448 0.0184
H15 2.606 -1.264 3.955 0.0000 0.0482 -0.0233
H16 4.499 2.377 -0.215 0.0223 -0.0241 0.0164
H17 6.601 0.875 2.281 -0.0154 -0.0160 -0.0278
H18 3.853 -1.655 -1.639 -0.4745 -0.0060 -0.4104
H19 -4.554 2.762 -1.038 -0.1188 0.1135 0.0080

Bond to hydrogen, length, relaxed length, force on H away from its neighbour:
N3–H13 1.874 1.896 0.0140
C4–H14 1.939 2.057 0.0447
C4–H15 2.335 2.057 -0.0530
C5–H16 2.186 2.064 -0.0327
C5–H17 2.137 2.056 -0.0306
O6–H18 1.351 1.811 0.6269
N7–H19 1.674 1.912 0.1643